# Computed heats of reaction (isolated molecules, 298.15 K, machine-learned potential, ±0.8 kcal/mol)

reaction,type,ΔH (kcal/mol)
CC(=O)OCCC(C)C(C)(C)C + ClCl (chlorine) ⇌ CC(=O)OCCC(CCl)C(C)(C)C + Cl (hydrogen chloride),chlorination of a saturated carbon,-28.4
CC(=O)OCCC(C)C(C)(C)C + O (water) ⇌ CC(=O)O (acetic acid) + CC(CCO)C(C)(C)C,hydrolysis of the C(=O)-O bond,5.2
OC1CCCC(Cl)O1 + ClCl (chlorine) ⇌ OC1CC(Cl)CC(Cl)O1 + Cl (hydrogen chloride),chlorination of a saturated carbon,-30.1
OC1CCCC(Cl)O1 ⇌ ClC1CCC=CO1 + O (water),loss of water,14.2
C=CCNC(=S)Nc1ccc(OC)cc1 + ClCl (chlorine) ⇌ C=CC(Cl)NC(=S)Nc1ccc(OC)cc1 + Cl (hydrogen chloride),chlorination of a saturated carbon,-31.0
C=CCNC(=S)Nc1ccc(OC)cc1 + ClCl (chlorine) ⇌ C=CCNC(=S)Nc1ccc(OC)c(Cl)c1 + Cl (hydrogen chloride),chlorination of the aromatic ring,-26.8
O=[N+]([O-])c1ccc2cc([N+](=O)[O-])oc2c1 + O[N+](=O)[O-] (nitric acid) ⇌ O=[N+]([O-])c1cc([N+](=O)[O-])c2cc([N+](=O)[O-])oc2c1 + O (water),nitration of the aromatic ring with nitric acid,-25.5
O=[N+]([O-])c1ccc2cc([N+](=O)[O-])oc2c1 + ClCl (chlorine) ⇌ O=[N+]([O-])c1ccc2c(Cl)c([N+](=O)[O-])oc2c1 + Cl (hydrogen chloride),chlorination of the aromatic ring,-22.9